Computed geometry (isolated molecules, Å, at the energy minimum):

CN(/C=N/O)[C@@H]1CC[C@H]2CCCCC[C@@H]2[C@@H]1N, C13H25N3O

Rotational constants (GHz): 0.967, 0.238, 0.229

42
CN(/C=N/O)[C@@H]1CC[C@H]2CCCCC[C@@H]2[C@@H]1N
H 2.0201 -0.4138 -3.4499
H 0.7836 1.0649 -1.6057
H -1.1838 2.7735 3.8170
C -0.2625 0.8493 3.7146
C 0.9857 -0.6002 -3.7318
C -0.6958 2.4586 1.7469
H -1.2403 0.3617 3.6545
H 1.8845 0.5827 0.4394
C 0.2887 0.3625 -0.9197
C 0.2537 -2.0830 -0.3019
N -1.1683 0.4621 -0.9971
C 0.5133 2.1668 0.8519
H -0.7925 -0.3452 1.4867
H 0.8666 -0.9468 3.4908
H -1.4693 1.3830 -0.7046
C 0.3014 -0.3334 1.5141
H -0.8354 -2.0973 -0.2623
H 0.4799 0.3568 -3.8958
H 0.9532 -1.1519 -4.6680
H -3.0118 -2.1389 -5.0174
O -2.6805 -2.3660 -4.1474
C 0.7713 -1.7229 1.0859
H 0.5288 2.8306 3.4593
H -1.3933 -2.4477 -2.2077
C 0.7941 0.6944 0.4901
H 1.7241 0.4737 2.9378
H 0.4156 2.7272 -0.0824
N -1.4467 -1.6562 -4.1112
H 1.3909 2.5860 1.3498
H 0.4223 -2.4636 1.8078
H 0.0109 0.8610 4.7720
H 0.5959 -3.0737 -0.6059
H -0.9963 3.4947 1.5788
H -1.4776 0.3529 -1.9561
C 0.7403 -0.0081 2.9458
C 0.7265 -1.0542 -1.3174
C -0.8951 -1.8634 -2.9707
N 0.3581 -1.3918 -2.6927
H 1.8217 -1.0573 -1.3043
H 1.8666 -1.7559 1.1021
C -0.3960 2.2896 3.2358
H -1.5524 1.8391 1.4687

CN(/C=N\O)[C@@H]1CC[C@H]2CCCCC[C@@H]2[C@H]1N, C13H25N3O

Rotational constants (GHz): 1.184, 0.219, 0.200

42
CN(/C=N\O)[C@@H]1CC[C@H]2CCCCC[C@@H]2[C@H]1N
H 0.4666 0.2135 -2.4576
H -2.4953 0.9872 1.3763
C 1.4410 -0.1780 -0.5887
H -6.4915 -1.5028 -0.5576
H 1.2655 0.4376 2.2815
C 2.7958 1.7027 1.5089
H 0.7503 2.0874 1.9757
H -1.2087 1.4408 2.2670
H -2.1145 -1.9640 1.1017
O -5.5726 -1.4158 -0.2997
H -0.5751 -0.6131 1.2680
H 4.3455 -0.7784 -0.3408
C 2.7471 0.4329 -1.1153
H 0.4745 1.7135 -0.3526
C 1.3332 1.2632 1.5620
H -1.6421 0.7361 -1.2144
H 1.1752 -1.3863 -2.3470
C -1.5257 -0.1603 -0.5999
C -0.7460 -1.1996 -1.3898
H -0.6082 -2.0980 -0.7822
H 4.7318 0.7667 1.7005
C 0.6419 0.8221 0.2657
C 0.6092 -0.6404 -1.7858
N -2.8859 -0.5982 -0.2569
C 3.7644 0.5519 1.2441
H 2.9336 2.4980 0.7713
H -3.0144 -2.7201 -0.2206
H 3.0314 2.1458 2.4782
H 2.5763 1.4979 -1.2940
N -1.5328 1.2981 1.3211
N -5.1086 -0.4777 -1.2595
H 2.9664 0.0017 -2.0950
C -2.9862 -1.8667 0.4599
H -3.5438 0.5567 -1.8442
H 1.6735 -1.0595 0.0237
C 3.9811 0.2462 -0.2377
H 3.3824 -0.3366 1.7539
H -3.8772 -1.8852 1.0725
H -1.3193 -1.4922 -2.2722
C -0.7472 0.2747 0.6388
H 4.7719 0.8915 -0.6270
C -3.8634 -0.1932 -1.1322

CN(/C=N\O)[C@@H]1CCC[C@@H]1CNB(O)O, C8H18BN3O3

Rotational constants (GHz): 0.648, 0.440, 0.300

33
CN(/C=N\O)[C@@H]1CCC[C@@H]1CNB(O)O
H -0.9170 1.3188 -0.8968
H -2.4035 2.1539 2.2873
H 3.6706 1.5794 -2.6772
O 0.5104 3.3401 2.7849
H 0.9526 -0.6776 1.2549
H 0.2045 3.7425 3.5975
C 0.3750 -0.8918 0.3583
N 1.1374 -0.3072 -0.7483
H -2.2209 -0.7331 -1.2468
O -1.7335 2.6258 2.7794
H 1.2542 -0.0690 -2.8211
B -0.5009 2.6550 2.1611
C -1.9894 -1.1894 -0.2825
C 2.4517 -0.0165 -0.4631
H 2.7979 -0.3176 0.5181
C 0.7456 -0.6911 -2.0982
N -0.2248 2.0226 0.9318
C -1.1241 1.1894 0.1667
H -2.1539 1.5295 0.3125
C -1.0350 -0.2888 0.5213
H 0.9884 -1.7380 -2.3023
H -2.9390 -1.3116 0.2367
H -1.1161 -2.7474 -1.5327
C 0.0931 -2.3976 0.2443
H -1.8355 -3.3692 -0.0664
H 0.7081 2.0841 0.5617
N 3.3562 0.6158 -1.1203
H -1.2758 -0.3932 1.5839
C -1.2609 -2.5398 -0.4741
O 2.8949 1.1107 -2.3641
H -0.3271 -0.5585 -2.2124
H 0.0142 -2.7971 1.2563
H 0.9028 -2.9332 -0.2505

CN(/C=N/O)COc1cc(N)c2[nH]cnc2n1, C9H12N6O2

Rotational constants (GHz): 0.717, 0.321, 0.261

29
CN(/C=N/O)COc1cc(N)c2[nH]cnc2n1
C 0.9090 0.4072 -0.5531
N -1.9750 -0.8331 -2.2070
N 2.1524 -2.9734 -1.4582
C 0.5216 2.5375 0.4497
H 2.7806 -0.6132 -0.2604
O -3.0200 0.4180 2.4256
H -2.7631 -2.5429 -3.1743
C 1.3688 -1.8325 -1.3347
H -3.1987 -0.0605 3.2363
N -0.7471 -2.6863 -2.4871
H 2.0373 -3.4678 -2.3279
O 1.4313 1.4801 0.0949
C 0.6566 2.2074 2.8721
C -0.7270 -0.6451 -1.6497
H 0.0423 2.4235 3.7417
H -1.8995 1.6138 0.7269
C 0.0548 -1.7885 -1.8129
H 1.1706 3.4017 0.5566
C -1.9440 -2.0523 -2.6764
H 1.0809 1.2085 2.9936
N -0.1592 2.3106 1.6777
C -1.3366 1.5965 1.6526
H 1.4641 2.9328 2.8013
H -0.1992 2.6834 -0.3487
H 3.1272 -2.8225 -1.2561
N -0.3164 0.4691 -1.0229
H -0.5594 -3.6533 -2.6737
C 1.7874 -0.6898 -0.6783
N -1.7400 0.9711 2.6922

CN(/C=N/O)C[Si@@](C)(CO)Oc1nc(F)no1, C7H13FN4O4Si

Rotational constants (GHz): 0.745, 0.226, 0.199

30
CN(/C=N/O)C[Si@@](C)(CO)Oc1nc(F)no1
H 1.3203 -0.0508 -0.9127
C 2.0994 0.8733 1.9548
H 0.0229 1.3061 -2.5713
H -1.4473 2.1717 -0.3280
H -1.8666 -0.1429 2.7011
N -1.5946 -2.4251 -0.9488
H -1.0065 0.2828 -3.5754
H -2.6402 -3.9602 -0.6706
Si -0.2947 0.3863 0.8937
H -1.1044 2.6736 1.3270
H 0.7055 -0.1301 -3.3515
O 2.8849 0.8524 3.0274
C -1.4431 -1.5113 -1.8401
O -2.6492 -3.2859 -1.3529
C 3.8715 1.7001 1.3827
H 0.1893 2.6707 0.1220
N 2.6480 1.3903 0.8877
N -0.5581 -0.4938 -1.6971
O -1.3644 -1.9265 1.8575
H -1.3502 -2.2931 0.9587
O 0.9080 0.3876 2.1006
N 4.1157 1.4270 2.6263
F 4.7771 2.2562 0.6273
H -2.6286 -0.4165 1.1459
C -0.6994 2.1418 0.4658
C -1.6929 -0.5487 1.7023
H 0.6354 -1.5719 -0.3404
C -0.1840 0.2781 -2.8640
C 0.3979 -0.5341 -0.5894
H -2.0514 -1.5068 -2.7387